Calculated positions (bohr), a relaxed molecule. Atoms in the order of the SMILES, hydrogens last

O=C[C@H]1C=CCC[C@@H]1C1CCC1

{"atoms": ["O", "C", "C", "C", "C", "C", "C", "C", "C", "C", "C", "C", "H", "H", "H", "H", "H", "H", "H", "H", "H", "H", "H", "H", "H", "H", "H", "H"],
 "positions": [[-5.884, 2.612, -0.74], [-5.507, 0.367, -0.669], [-2.958, -0.859, -0.232], [-2.542, -2.824, -2.254], [-0.795, -2.594, -4.059], [0.929, -0.358, -4.284], [0.007, 1.87, -2.704], [-0.798, 1.047, -0.054], [1.393, -0.039, 1.439], [3.635, 1.721, 2.08], [3.794, 0.428, 4.69], [1.049, -0.491, 4.309], [-7.088, -0.976, -0.942], [-3.157, -1.854, 1.581], [-3.741, -4.484, -2.214], [-0.58, -4.103, -5.426], [2.835, -0.919, -3.708], [1.081, 0.193, -6.264], [-1.607, 2.752, -3.637], [1.483, 3.302, -2.569], [-1.5, 2.706, 0.954], [2.093, -1.769, 0.555], [2.988, 3.672, 2.253], [5.294, 1.67, 0.868], [5.117, -1.148, 4.66], [4.193, 1.607, 6.325], [-0.302, 0.853, 5.095], [0.57, -2.385, 4.947]]}